Computed electron affinities of radicals (isolated molecules, 298.15 K, machine-learned potential, ±0.5 kcal/mol)

radical,anion,electron affinity (kcal/mol)
C=CC([O])=CC(=O)CCOC,C=CC([O-])=CC(=O)CCOC,70.1
C=CC(O)=CC(=O)[CH]COC,C=CC(O)=CC(=O)[CH-]COC,55.6
C=CCC(=O)C=C([O])C1CO1,C=CCC(=O)C=C([O-])C1CO1,73.0
C=C[CH]C(=O)C=CO,C=C[CH-]C(=O)C=CO,50.8
C=CCC(=O)C=C[O],C=CCC(=O)C=C[O-],69.3
C=CCC([O])=CC(=O)CN(C)C,C=CCC([O-])=CC(=O)CN(C)C,67.7
C=CCC(O)=CC(=O)[CH]N(C)C,C=CCC(O)=CC(=O)[CH-]N(C)C,42.5
C=CCCC(=O)C=C([O])C1CO1,C=CCCC(=O)C=C([O-])C1CO1,72.6
C=CCCC(=O)C=C([O])[N+](=O)[O-],C=CCCC(=O)C=C([O-])[N+](=O)[O-],90.9
CC#C[CH]C(=O)C=C(O)[SiH3],CC#C[CH-]C(=O)C=C(O)[SiH3],56.6
CC#CCC(=O)C=C([O])[SiH3],CC#CCC(=O)C=C([O-])[SiH3],75.0
CC#CCC(=O)C=C([O])c1ccc(C#N)cc1,CC#CCC(=O)C=C([O-])c1ccc(C#N)cc1,80.7